Geometry, computed (isolated molecules, Å, at the energy minimum)

17
C6H8N2O
H -2.2568 -1.0612 -0.9120
H -0.4852 0.9699 -2.3654
H -0.1399 -0.5853 3.4936
C -1.0043 0.6020 -1.4797
H -2.5083 -0.5126 -2.5728
C -1.7580 -0.6849 -1.8028
O 1.8845 -0.4602 3.5691
N 1.8059 0.2378 0.8267
H 2.0239 0.7830 -1.2342
C 0.8178 -0.3896 2.9928
C 1.3588 0.5265 -0.4299
H -1.7146 1.3744 -1.1807
N -0.4020 0.0579 0.8834
C 0.7142 -0.0380 1.5825
C -0.0140 0.4123 -0.3809
H -1.0736 -1.4548 -2.1572
H 2.7515 0.2229 1.1676

Structure: CCc1c[nH]c(C=O)n1

20
C6H11N3
H 0.6935 -0.0481 -2.8905
C -0.0533 0.6304 0.9110
C -1.0000 -1.3614 -2.7147
H 1.0390 2.3097 2.8132
N 0.7907 -0.3521 1.3062
N 0.2448 1.7275 3.0454
H -1.3038 -2.2449 -2.1539
C 0.4288 -0.5064 -0.8449
C 0.3894 -0.9014 -2.2818
H -1.7291 -0.5759 -2.5261
H 1.1199 -1.6934 -2.4520
H -0.8420 2.5298 1.3556
H -1.0194 -1.6052 -3.7763
C -0.6392 1.5970 1.8853
H -0.2403 2.1853 3.8039
N -0.2960 0.5739 -0.3782
H 1.7837 -1.9263 0.2226
H -1.5967 1.2118 2.2386
C 1.1098 -1.0900 0.1880
H 1.1202 -0.4603 2.2486

Structure: CCc1c[nH]c(CN)n1